Conformers, computed (gas phase, atoms numbered as in the SMILES, hydrogens last, machine-learned potential, ±0.004 eV)

O=C(Cc1c[nH]cn1)[C@@H]1SC[C@@H]2CCCCC[C@@H]21

conformer: shape, energy above the lowest (eV)
- 1: O1-C2-C3-C4 133°; C2-C3-C4-C5 132°; O1-C2-C9-S10 87°, 0.000
- 2: O1-C2-C3-C4 -138°; C2-C3-C4-C5 100°; O1-C2-C9-S10 86°, 0.002
- 3: O1-C2-C3-C4 145°; C2-C3-C4-C5 124°; O1-C2-C9-S10 91°, 0.003
- 4: O1-C2-C3-C4 -27°; C2-C3-C4-C5 100°; O1-C2-C9-S10 -152°, 0.051

O=C(Cc1c[nH]cn1)[C@@H]1SC[C@@H]2CCCCC[C@H]21

- 1: O1-C2-C3-C4 103°; C2-C3-C4-C5 -104°; O1-C2-C9-S10 97°, 0.000
- 2: O1-C2-C3-C4 -72°; C2-C3-C4-C5 80°; O1-C2-C9-S10 -119°, 0.003
- 3: O1-C2-C3-C4 155°; C2-C3-C4-C5 112°; O1-C2-C9-S10 118°, 0.016
- 4: O1-C2-C3-C4 96°; C2-C3-C4-C5 -101°; O1-C2-C9-S10 109°, 0.033
- 5: O1-C2-C3-C4 -72°; C2-C3-C4-C5 81°; O1-C2-C9-S10 -122°, 0.038

O=C(Cc1c[nH]cn1)n1cncn1

- 1: O1-C2-C3-C4 -10°; C2-C3-C4-C5 98°; O1-C2-N9-C10 1°, 0.000
- 2: O1-C2-C3-C4 114°; C2-C3-C4-C5 145°; O1-C2-N9-C10 -11°, 0.007
- 3: O1-C2-C3-C4 95°; C2-C3-C4-C5 -31°; O1-C2-N9-C10 -3°, 0.024
- 4: O1-C2-C3-C4 71°; C2-C3-C4-C5 -109°; O1-C2-N9-C10 -5°, 0.036
- 5: O1-C2-C3-C4 102°; C2-C3-C4-C5 -78°; O1-C2-N9-C10 -176°, 0.101